Computed conformers of CS(=O)(=O)BCc1ccc(Cl)cc1 (isolated molecules, atoms numbered as in the SMILES, hydrogens last, ±0.1 kcal/mol):

{"conformer": "1", "shape": "C1-S2-B5-C6 151°; S2-B5-C6-C7 -102°; B5-C6-C7-C8 -90°", "energy_above_the_lowest_kcal_per_mol": 0.00}
{"conformer": "2", "shape": "C1-S2-B5-C6 127°; S2-B5-C6-C7 89°; B5-C6-C7-C8 -94°", "energy_above_the_lowest_kcal_per_mol": 2.42}
{"conformer": "3", "shape": "C1-S2-B5-C6 179°; S2-B5-C6-C7 -179°; B5-C6-C7-C8 -88°", "energy_above_the_lowest_kcal_per_mol": 3.16}
{"conformer": "4", "shape": "C1-S2-B5-C6 12°; S2-B5-C6-C7 -96°; B5-C6-C7-C8 -73°", "energy_above_the_lowest_kcal_per_mol": 3.17}
{"conformer": "5", "shape": "C1-S2-B5-C6 -179°; S2-B5-C6-C7 0°; B5-C6-C7-C8 -89°", "energy_above_the_lowest_kcal_per_mol": 4.01}